Bond dissociation enthalpies of C#CC1(C(C)(C)C)CCCCC1, computed (isolated molecules, 298.15 K, ±0.5 kcal/mol)

bond: radicals formed, bond dissociation enthalpy (kcal/mol)
C-H: [C]#CC1(C(C)(C)C)CCCCC1 + [H], 132.7
C-C: [C]#C + CC(C)(C)[C]1CCCCC1, 122.2
C-H: C#CC1(C([CH2])(C)C)CCCCC1 + [H], 100.8
C-H: C#CC1(C(C)(C)C)C[CH]CCC1 + [H], 99.2
C-H: C#CC1(C(C)(C)C)[CH]CCCC1 + [H], 99.0
C-H: C#CC1(C(C)(C)C)CC[CH]CC1 + [H], 99.0
C-C: C#CC1([C](C)C)CCCCC1 + [CH3], 85.5
C-C: C#C[C]1CCCCC1 + C[C](C)C, 70.6